# Calculated proton affinities (isolated molecules, 298.15 K, ±1.8 kJ/mol)

## C=CN1CCOCC1

ion formed	atom	proton affinity (kJ/mol)
C=C[NH+]1CCOCC1	N	914
C=CN1CC[OH+]CC1	O	807

## NC(=O)CNCS

ion formed	atom	proton affinity (kJ/mol)
NC(=O)C[NH2+]CS	N	925
NC(=[OH+])CNCS	O	899

## CO[SiH2]C(F)(F)F

ion formed	atom	proton affinity (kJ/mol)
C[OH+][SiH2]C(F)(F)F	O	743